Calculated positions (Å), relaxed molecules. Atoms in no particular order

atom x y z
C1 0.02 -1.36 -1.79
C2 0.40 0.07 -1.64
H3 0.40 1.79 -0.29
N4 -1.49 0.12 -4.67
H5 1.06 0.46 -2.40
C6 0.80 0.72 2.18
H7 -1.27 0.41 2.73
C8 -1.28 -0.06 -3.55
C9 -0.98 -0.29 -2.16
H10 0.45 -1.92 -2.61
H11 -0.21 -1.93 -0.90
H12 -1.81 -0.13 -1.48
C13 0.51 0.71 -0.31
H14 1.78 0.53 2.62
H15 -0.21 0.68 4.11
H16 0.71 1.80 2.06
C17 0.72 0.06 0.84
H18 0.85 -1.01 0.83
H19 -0.19 -0.87 3.28
C20 -0.28 0.21 3.13

Bonds of each atom but hydrogen, with their lengths:
C1: C2 1.49, C9 1.51, H10 1.08, H11 1.08
C2: C1 1.49, H5 1.08, C9 1.52, C13 1.48
N4: C8 1.15
C6: H14 1.09, H16 1.09, C17 1.50, C20 1.53
C8: N4 1.15, C9 1.44
C9: C1 1.51, C2 1.52, C8 1.44, H12 1.08
C13: C2 1.48, H3 1.09, C17 1.34
C17: C6 1.50, C13 1.34, H18 1.08
C20: C6 1.53, H7 1.09, H15 1.09, H19 1.09

Double bond: C13=C17
Triple bond: N4#C8

SMILES: CC/C=C/[C@H]1C[C@@H]1C#N

Atoms in the order of the SMILES: C20, C6, C17, C13, C2, C1, C9, C8, N4

---

atom x y z
O1 0.15 -2.07 -1.62
H2 2.74 2.01 0.79
C3 0.59 0.16 -1.19
O4 -1.05 -3.71 0.20
H5 -1.26 -0.34 0.75
B6 -1.50 -2.55 0.73
O7 0.35 3.90 -1.03
H8 -2.28 -3.44 2.26
H9 -2.22 -0.96 -0.56
H10 1.38 0.08 -1.92
H11 -0.45 1.50 0.13
H12 -0.58 -3.53 -0.63
H13 2.70 3.79 0.63
S14 1.31 2.78 -0.97
C15 -1.31 -1.14 0.01
C16 0.35 1.33 -0.58
C17 -0.17 -1.09 -0.97
O18 -2.18 -2.55 1.91
C19 2.10 2.88 0.64
H20 1.33 2.94 1.41

Bonds of each atom but hydrogen, with their lengths:
O1: C17 1.22
C3: H10 1.08, C16 1.34, C17 1.48
O4: B6 1.35, H12 0.97
B6: O4 1.35, C15 1.59, O18 1.36
O7: S14 1.48
S14: O7 1.48, C16 1.78, C19 1.80
C15: H5 1.09, B6 1.59, H9 1.09, C17 1.50
C16: C3 1.34, H11 1.08, S14 1.78
C17: O1 1.22, C3 1.48, C15 1.50
O18: B6 1.36, H8 0.96
C19: H2 1.09, H13 1.09, S14 1.80, H20 1.09

Double bonds: O1=C17, C3=C16, O7=S14

SMILES: C[S@](=O)/C=C/C(=O)CB(O)O

Atoms in the order of the SMILES: C19, S14, O7, C16, C3, C17, O1, C15, B6, O18, O4

---

atom x y z
H1 -2.26 -0.94 -2.72
H2 -2.68 1.03 2.58
C3 -0.70 2.65 3.50
C4 3.10 -1.44 -1.48
C5 0.91 -1.90 -0.78
C6 -0.49 -1.72 -1.32
H7 -1.17 3.62 3.39
C8 -1.92 0.43 0.67
H9 -2.79 -0.16 0.41
H10 1.06 1.38 -0.63
H11 0.09 -2.21 -3.11
H12 -1.19 -2.17 -0.61
C13 0.24 1.29 0.07
O14 1.80 -1.37 -1.78
O15 -0.65 -2.44 -2.54
H16 1.17 2.57 1.53
O17 -2.22 -0.25 -2.05
F18 3.51 -2.69 -1.26
F19 3.79 -0.95 -2.49
C20 -0.87 0.52 -0.25
H21 0.33 2.81 3.82
H22 -0.21 0.19 -2.25
F23 3.41 -0.74 -0.38
H24 1.04 -1.36 0.16
H25 1.12 -2.96 -0.64
H26 -1.22 2.11 4.29
C27 -0.74 1.89 2.21
C28 -1.85 1.10 1.88
C29 0.30 1.97 1.29
C30 -0.91 -0.26 -1.53

Bonds of each atom but hydrogen, with their lengths:
C3: H7 1.08, H21 1.09, H26 1.09, C27 1.50
C4: O14 1.34, F18 1.33, F19 1.32, F23 1.34
C5: C6 1.51, O14 1.44, H24 1.09, H25 1.09
C6: C5 1.51, H12 1.09, O15 1.43, C30 1.53
C8: H9 1.08, C20 1.40, C28 1.38
C13: H10 1.08, C20 1.39, C29 1.40
O14: C4 1.34, C5 1.44
O15: C6 1.43, H11 0.96
O17: H1 0.96, C30 1.41
F18: C4 1.33
F19: C4 1.32
C20: C8 1.40, C13 1.39, C30 1.50
F23: C4 1.34
C27: C3 1.50, C28 1.40, C29 1.39
C28: H2 1.09, C8 1.38, C27 1.40
C29: C13 1.40, H16 1.08, C27 1.39
C30: C6 1.53, O17 1.41, C20 1.50, H22 1.10

Aromatic bonds: C8:C20, C8:C28, C13:C20, C13:C29, C27:C28, C27:C29

SMILES: Cc1ccc([C@H](O)[C@@H](O)COC(F)(F)F)cc1

Atoms in the order of the SMILES: C3, C27, C29, C13, C20, C30, O17, C6, O15, C5, O14, C4, F19, F23, F18, C8, C28

---

atom x y z
H1 0.26 -1.25 1.14
C2 -1.46 1.26 0.70
H3 1.43 2.52 -0.70
H4 0.96 3.96 -2.54
H5 1.31 -5.17 -0.63
H6 -0.23 4.84 -1.56
H7 0.63 1.05 1.06
C8 0.37 2.56 -0.42
C9 0.14 -1.45 0.07
O10 -0.43 2.77 -1.56
H11 0.23 3.37 0.30
C12 -1.82 0.91 1.94
S13 0.21 -0.08 -1.00
H14 -2.85 0.92 2.25
C15 1.45 -4.82 0.39
H16 -0.18 -3.03 -1.34
C17 -0.05 1.25 0.22
C18 -0.01 -2.71 -0.32
H19 2.28 -4.13 0.46
H20 -0.73 4.06 -3.08
H21 1.59 -5.67 1.06
H22 -1.08 0.60 2.67
H23 -2.20 1.55 -0.03
C24 -0.08 3.97 -2.21
S25 -0.04 -3.97 0.93
O26 0.29 -3.31 2.22

Bonds of each atom but hydrogen, with their lengths:
C2: C12 1.34, C17 1.49, H23 1.08
C8: H3 1.10, O10 1.41, H11 1.09, C17 1.52
C9: H1 1.10, S13 1.74, C18 1.33
O10: C8 1.41, C24 1.41
C12: C2 1.34, H14 1.08, H22 1.08
S13: C9 1.74, C17 1.82
C15: H5 1.09, H19 1.08, H21 1.09, S25 1.80
C17: C2 1.49, H7 1.10, C8 1.52, S13 1.82
C18: C9 1.33, H16 1.08, S25 1.78
C24: H4 1.09, H6 1.10, O10 1.41, H20 1.09
S25: C15 1.80, C18 1.78, O26 1.49
O26: S25 1.49

Double bonds: C2=C12, C9=C18, S25=O26

SMILES: C=C[C@H](COC)S/C=C/[S@@](C)=O

Atoms in the order of the SMILES: C12, C2, C17, C8, O10, C24, S13, C9, C18, S25, C15, O26

---

atom x y z
C1 -1.93 0.79 -0.17
H2 -1.13 -1.13 2.70
H3 3.33 -1.24 -1.16
H4 -0.99 2.71 -0.53
H5 -2.90 1.27 -0.10
O6 -2.43 -1.66 1.26
H7 3.42 0.51 -0.99
H8 0.91 -2.61 -1.31
H9 -2.08 -0.14 -0.72
C10 -0.87 1.67 -0.86
H11 -0.63 -1.84 -0.93
O12 1.00 0.37 1.88
C13 -1.33 0.47 1.19
P14 1.16 -0.23 -1.47
H15 2.79 -0.47 0.35
C16 -1.66 -0.88 1.77
H17 -1.60 1.21 1.95
C18 0.19 0.63 1.02
H19 -0.96 1.65 -1.94
H20 1.27 1.87 -0.35
C21 0.45 -1.78 -0.77
C22 2.83 -0.37 -0.73
C23 0.47 1.12 -0.37
H24 0.67 -1.91 0.29

Bonds of each atom but hydrogen, with their lengths:
C1: H5 1.08, H9 1.09, C10 1.54, C13 1.52
O6: C16 1.21
C10: C1 1.54, H4 1.10, H19 1.08, C23 1.53
O12: C18 1.21
C13: C1 1.52, C16 1.51, H17 1.09, C18 1.54
P14: C21 1.84, C22 1.83, C23 1.87
C16: H2 1.10, O6 1.21, C13 1.51
C18: O12 1.21, C13 1.54, C23 1.50
C21: H8 1.09, H11 1.09, P14 1.84, H24 1.09
C22: H3 1.09, H7 1.09, P14 1.83, H15 1.09
C23: C10 1.53, P14 1.87, C18 1.50, H20 1.10

Double bonds: O6=C16, O12=C18

SMILES: CP(C)[C@H]1CC[C@@H](C=O)C1=O

Atoms in the order of the SMILES: C22, P14, C21, C23, C10, C1, C13, C16, O6, C18, O12

---

atom x y z
C1 -4.50 3.03 -2.23
C2 3.05 -1.41 2.93
H3 4.16 -0.84 1.20
H4 0.35 -2.16 -1.15
S5 -3.04 2.96 -1.17
O6 3.34 -2.80 2.85
H7 -0.79 1.40 -0.30
H8 -4.94 4.01 -2.08
C9 -0.94 -0.53 -1.31
H10 2.60 -3.23 2.41
C11 3.15 -0.72 1.57
H12 -4.22 2.92 -3.28
H13 -5.22 2.27 -1.95
H14 2.34 -2.27 0.21
H15 2.97 0.35 1.72
C16 -2.49 1.35 -1.53
H17 -3.09 0.78 -2.23
C18 0.15 -1.15 -0.82
H19 -1.56 -1.08 -2.01
C20 1.09 -0.59 0.13
C21 2.17 -1.26 0.58
H22 2.06 -1.25 3.36
C23 -1.38 0.81 -0.99
H24 0.93 0.42 0.48
H25 3.79 -1.00 3.61

Bonds of each atom but hydrogen, with their lengths:
C1: S5 1.81, H8 1.08, H12 1.09, H13 1.08
C2: O6 1.42, C11 1.53, H22 1.09, H25 1.09
S5: C1 1.81, C16 1.74
O6: C2 1.42, H10 0.96
C9: C18 1.35, H19 1.08, C23 1.45
C11: C2 1.53, H3 1.08, H15 1.10, C21 1.49
C16: S5 1.74, H17 1.08, C23 1.35
C18: H4 1.08, C9 1.35, C20 1.45
C20: C18 1.45, C21 1.35, H24 1.08
C21: C11 1.49, H14 1.09, C20 1.35
C23: H7 1.08, C9 1.45, C16 1.35

Double bonds: C9=C18, C16=C23, C20=C21

SMILES: CS/C=C/C=C\C=C\CCO

Atoms in the order of the SMILES: C1, S5, C16, C23, C9, C18, C20, C21, C11, C2, O6